Calculated conformers (isolated molecules, atoms numbered as in the SMILES, hydrogens last, from a machine-learned potential, ±0.1 kcal/mol)

N[C@@H]1C[C@@H](C[C@@H]2CCCC[C@@H]3COCN[C@H]3N2)C[C@H]1C(=O)O

{"conformer": "1", "shape": "H23-N1-C2-C3 66°; C3-C4-C5-C6 42°; C4-C5-C6-C7 -168°; C18-C19-C20-O21 102°; C19-C20-O22-H51 178°; C10 on C11 equatorial; N17 on C16 equatorial", "energy_above_the_lowest_kcal_per_mol": 0.00}
{"conformer": "2", "shape": "H23-N1-C2-C3 65°; C3-C4-C5-C6 -76°; C4-C5-C6-C7 -160°; C18-C19-C20-O21 110°; C19-C20-O22-H51 179°; C10 on C11 equatorial; N17 on C16 equatorial", "energy_above_the_lowest_kcal_per_mol": 0.69}
{"conformer": "3", "shape": "H23-N1-C2-C3 174°; C3-C4-C5-C6 -74°; C4-C5-C6-C7 72°; C18-C19-C20-O21 100°; C19-C20-O22-H51 177°; C10 on C11 equatorial; N17 on C16 equatorial", "energy_above_the_lowest_kcal_per_mol": 0.91}
{"conformer": "4", "shape": "H23-N1-C2-C3 61°; C3-C4-C5-C6 -56°; C4-C5-C6-C7 -59°; C18-C19-C20-O21 -125°; C19-C20-O22-H51 178°; C10 on C11 equatorial; N17 on C16 equatorial", "energy_above_the_lowest_kcal_per_mol": 1.89}
{"conformer": "5", "shape": "H23-N1-C2-C3 58°; C3-C4-C5-C6 177°; C4-C5-C6-C7 177°; C18-C19-C20-O21 103°; C19-C20-O22-H51 -2°; C10 on C11 equatorial; N17 on C16 equatorial", "energy_above_the_lowest_kcal_per_mol": 5.22}

N[C@@H]1C[C@@H](C[C@@H]2CCCC[C@H]3COCN[C@@H]3N2)C[C@@H]1C(=O)O

{"conformer": "1", "shape": "H23-N1-C2-C3 -60°; C3-C4-C5-C6 -170°; C4-C5-C6-C7 -165°; C18-C19-C20-O21 -132°; C19-C20-O22-H51 179°; C10 on C11 equatorial; N17 on C16 equatorial; hydrogen bond N1-H···O21 2.28 Å", "energy_above_the_lowest_kcal_per_mol": 0.00}
{"conformer": "2", "shape": "H23-N1-C2-C3 -82°; C3-C4-C5-C6 -171°; C4-C5-C6-C7 -172°; C18-C19-C20-O21 86°; C19-C20-O22-H51 -3°; C10 on C11 equatorial; N17 on C16 equatorial; hydrogen bond O22-H···N1 1.75 Å", "energy_above_the_lowest_kcal_per_mol": 2.49}
{"conformer": "3", "shape": "H23-N1-C2-C3 -180°; C3-C4-C5-C6 38°; C4-C5-C6-C7 -179°; C18-C19-C20-O21 -133°; C19-C20-O22-H51 178°; C10 on C11 equatorial; N17 on C16 equatorial; hydrogen bond N1-H···O21 2.28 Å", "energy_above_the_lowest_kcal_per_mol": 4.58}
{"conformer": "4", "shape": "H23-N1-C2-C3 -180°; C3-C4-C5-C6 -158°; C4-C5-C6-C7 61°; C18-C19-C20-O21 -136°; C19-C20-O22-H51 178°; C10 on C11 equatorial; N17 on C16 equatorial; hydrogen bond N1-H···O21 2.25 Å", "energy_above_the_lowest_kcal_per_mol": 5.12}
{"conformer": "5", "shape": "H23-N1-C2-C3 36°; C3-C4-C5-C6 -158°; C4-C5-C6-C7 61°; C18-C19-C20-O21 82°; C19-C20-O22-H51 -3°; C10 on C11 equatorial; N17 on C16 equatorial; hydrogen bond O22-H···N1 1.75 Å", "energy_above_the_lowest_kcal_per_mol": 5.98}

N[C@@H]1C[C@@H](CC[C@]23CCC[C@H]2COCC3)CC[C@@H]1COCCO

{"conformer": "1", "shape": "H24-N1-C2-C3 52°; C3-C4-C5-C6 -175°; C4-C5-C6-C7 60°; C5-C6-C7-C8 -84°; C17-C18-C19-O20 174°; N1 on C2 axial; C5 on C4 equatorial; C19 on C18 equatorial; C6 on C7 axial; C8 on C7 equatorial; C10 on C11 axial", "energy_above_the_lowest_kcal_per_mol": 0.00}
{"conformer": "2", "shape": "H24-N1-C2-C3 57°; C3-C4-C5-C6 69°; C4-C5-C6-C7 -164°; C5-C6-C7-C8 71°; C17-C18-C19-O20 67°; N1 on C2 axial; C5 on C4 equatorial; C19 on C18 equatorial; C6 on C7 axial; C8 on C7 equatorial; C10 on C11 axial; hydrogen bond O23-H···O20 2.26 Å", "energy_above_the_lowest_kcal_per_mol": 0.75}
{"conformer": "3", "shape": "H24-N1-C2-C3 -50°; C3-C4-C5-C6 -66°; C4-C5-C6-C7 -180°; C5-C6-C7-C8 -59°; C17-C18-C19-O20 -172°; N1 on C2 axial; C5 on C4 equatorial; C19 on C18 equatorial; C6 on C7 axial; C8 on C7 equatorial; C10 on C11 axial", "energy_above_the_lowest_kcal_per_mol": 1.56}
{"conformer": "4", "shape": "H24-N1-C2-C3 -51°; C3-C4-C5-C6 -173°; C4-C5-C6-C7 175°; C5-C6-C7-C8 -62°; C17-C18-C19-O20 60°; N1 on C2 axial; C5 on C4 equatorial; C19 on C18 equatorial; C6 on C7 axial; C8 on C7 equatorial; C10 on C11 axial", "energy_above_the_lowest_kcal_per_mol": 2.60}
{"conformer": "5", "shape": "H24-N1-C2-C3 56°; C3-C4-C5-C6 -60°; C4-C5-C6-C7 -65°; C5-C6-C7-C8 83°; C17-C18-C19-O20 67°; N1 on C2 axial; C5 on C4 equatorial; C19 on C18 equatorial; C6 on C7 axial; C8 on C7 equatorial; C10 on C11 axial", "energy_above_the_lowest_kcal_per_mol": 2.86}

N[C@@H]1C[C@@H](Cl)[C@H](Cl)CN1

{"conformer": "1", "shape": "H10-N1-C2-C3 177°; N1 on C2 equatorial; Cl5 on C4 axial; Cl7 on C6 axial", "energy_above_the_lowest_kcal_per_mol": 0.00}
{"conformer": "2", "shape": "H10-N1-C2-C3 -176°; N1 on C2 equatorial; Cl5 on C4 axial; Cl7 on C6 axial", "energy_above_the_lowest_kcal_per_mol": 0.09}
{"conformer": "3", "shape": "H10-N1-C2-C3 -60°; N1 on C2 axial; Cl5 on C4 equatorial; Cl7 on C6 equatorial", "energy_above_the_lowest_kcal_per_mol": 1.74}
{"conformer": "4", "shape": "H10-N1-C2-C3 -173°; N1 on C2 axial; Cl5 on C4 equatorial; Cl7 on C6 equatorial", "energy_above_the_lowest_kcal_per_mol": 2.06}
{"conformer": "5", "shape": "H10-N1-C2-C3 47°; N1 on C2 axial; Cl5 on C4 equatorial; Cl7 on C6 equatorial", "energy_above_the_lowest_kcal_per_mol": 3.09}

19
N[C@@H]1C[C@@H](Cl)[C@H](Cl)CN1 conformer 1, 0.00 kcal/mol
N -1.7063 -0.7989 -1.7040
C -0.8003 -0.6864 -0.5880
C -1.1136 0.5944 0.1773
C -0.1622 0.8155 1.3422
Cl -0.5058 -0.3682 2.6562
C 1.2981 0.6379 0.9445
Cl 1.7707 2.0663 -0.0433
C 1.5109 -0.6346 0.1327
N 0.6071 -0.7643 -0.9974
H -1.4751 -1.6206 -2.2471
H -1.6134 0.0015 -2.3176
H -0.9710 -1.5406 0.0713
H -2.1406 0.5787 0.5368
H -1.0069 1.4442 -0.5038
H -0.3120 1.7914 1.7938
H 1.9356 0.6628 1.8239
H 2.5400 -0.6772 -0.2175
H 1.3487 -1.4821 0.8019
H 0.7959 -0.0199 -1.6619

19
N[C@@H]1C[C@@H](Cl)[C@H](Cl)CN1 conformer 2, 0.09 kcal/mol
N -2.0388 -1.2385 0.7305
C -0.9338 -0.3039 0.6369
C -0.9412 0.3376 -0.7472
C 0.3038 1.1754 -0.9882
Cl 0.2529 2.6778 0.0079
C 1.5811 0.4285 -0.6214
Cl 1.8659 -0.8148 -1.8896
C 1.4717 -0.2473 0.7417
N 0.2811 -1.0606 0.8998
H -2.0727 -1.6234 1.6658
H -2.9182 -0.7704 0.5580
H -0.9676 0.4918 1.3913
H -0.9661 -0.4615 -1.4909
H -1.8265 0.9592 -0.8868
H 0.3544 1.5204 -2.0162
H 2.4359 1.0980 -0.6649
H 2.3537 -0.8600 0.9149
H 1.4572 0.5410 1.4974
H 0.3070 -1.8492 0.2612

19
N[C@@H]1C[C@@H](Cl)[C@H](Cl)CN1 conformer 3, 1.74 kcal/mol
N 1.2148 0.0052 1.6535
C -0.1628 0.3012 1.2927
C -0.7753 -0.9232 0.6091
C -0.1224 -1.1903 -0.7392
Cl -0.9489 -2.5703 -1.5228
C -0.1982 0.0514 -1.6040
Cl 0.6513 -0.1867 -3.1549
C 0.4462 1.2292 -0.8720
N -0.1399 1.4787 0.4369
H 1.2578 -0.7771 2.2923
H 1.6214 0.8088 2.1136
H -0.7873 0.5623 2.1539
H -0.6766 -1.8085 1.2389
H -1.8428 -0.7510 0.4574
H 0.9173 -1.4831 -0.6197
H -1.2381 0.2650 -1.8519
H 0.3550 2.1265 -1.4801
H 1.5061 1.0156 -0.7466
H -1.0774 1.8462 0.3429

19
N[C@@H]1C[C@@H](Cl)[C@H](Cl)CN1 conformer 4, 2.06 kcal/mol
N -1.4449 0.2788 -1.3552
C -0.7437 1.0398 -0.3151
C 0.7541 0.9934 -0.5912
C 1.3053 -0.4164 -0.4241
Cl 3.0765 -0.3759 -0.6657
C 0.9542 -0.9531 0.9494
Cl 1.4789 -2.6477 1.1323
C -0.5527 -0.8867 1.1540
N -0.9746 0.5012 1.0105
H -2.4457 0.3954 -1.2614
H -1.1958 0.6237 -2.2739
H -1.0576 2.0871 -0.2820
H 1.2589 1.6581 0.1091
H 0.9699 1.3445 -1.6004
H 0.9082 -1.0850 -1.1837
H 1.4690 -0.3777 1.7159
H -0.7874 -1.2221 2.1620
H -1.0297 -1.5640 0.4398
H -1.9428 0.6066 1.2794